Calculated proton affinities (gas phase, 298.15 K, ±0.02 eV):

**NC(=O)c1ccc(-c2ccccc2)cc1C(N)=O**

ion formed: atom, proton affinity (eV)
NC(=O)c1ccc(-c2ccccc2)cc1C(N)=[OH+]: O, 9.954
NC(=O)c1cc(-c2ccccc2)ccc1C(N)=[OH+]: O, 9.938

**C[Si](C)(C)c1cc(C(N)=O)ccc1C(=O)O**

C[Si](C)(C)c1cc(C(N)=[OH+])ccc1C(=O)O: O, 9.208
C[Si](C)(C)c1cc(C(N)=O)ccc1C(O)=[OH+]: O, 8.647

**COc1nc[nH]c1NO**

COc1[nH+]c[nH]c1NO: N, 9.795
COc1nc[nH]c1[NH2+]O: N, 8.922
C[OH+]c1nc[nH]c1NO: O, 8.438

**CSN1CCN([N+](=O)[O-])CC1**

CS[NH+]1CCN([N+](=O)[O-])CC1: N, 9.118
CSN1CC[NH+]([N+](=O)[O-])CC1: N, 8.526
C[SH+]N1CCN([N+](=O)[O-])CC1: S, 8.514

**Cc1ccc(CCO)cc1**

Cc1ccc(CC[OH2+])cc1: O, 8.489